**Conformers, calculated (isolated molecules, atoms numbered as in the SMILES, hydrogens last, machine-learned potential, ±0.4 kJ/mol)**

C[C@H](c1ccccc1)c1oncc1C=O

conformer	shape	ΔE (kJ/mol)
1	C1-C2-C3-C4 -59°; C1-C2-C9-O10 34°; C12-C13-C14-O15 179°	0.00
2	C1-C2-C3-C4 167°; C1-C2-C9-O10 -72°; C12-C13-C14-O15 1°	3.91

C[C@H](c1ccccc1B(O)O)[C@@]1(C)CC[C@H](S(C)(=O)=O)CO1

conformer	shape	ΔE (kJ/mol)
1	C1-C2-C3-C4 -46°; C7-C8-B9-O10 136°; C8-B9-O10-H31 -178°; C8-B9-O11-H32 -5°; C1-C2-C12-C13 58°; C2 on C12 equatorial; C13 on C12 axial; S17 on C16 equatorial	0.00
2	C1-C2-C3-C4 -59°; C7-C8-B9-O10 119°; C8-B9-O10-H31 -3°; C8-B9-O11-H32 -3°; C1-C2-C12-C13 171°; C2 on C12 equatorial; C13 on C12 axial; S17 on C16 equatorial	4.08
3	C1-C2-C3-C4 -60°; C7-C8-B9-O10 -59°; C8-B9-O10-H31 -3°; C8-B9-O11-H32 -3°; C1-C2-C12-C13 171°; C2 on C12 equatorial; C13 on C12 axial; S17 on C16 equatorial	4.44
4	C1-C2-C3-C4 -26°; C7-C8-B9-O10 -46°; C8-B9-O10-H31 -5°; C8-B9-O11-H32 1°; C1-C2-C12-C13 -51°	7.81
5	C1-C2-C3-C4 -53°; C7-C8-B9-O10 16°; C8-B9-O10-H31 -178°; C8-B9-O11-H32 -179°; C1-C2-C12-C13 53°; C2 on C12 equatorial; C13 on C12 axial; S17 on C16 equatorial	10.29